**Calculated bond dissociation enthalpy by substituent (isolated molecules, 298.15 K, ±0.02 eV)**

| substituent | molecule | product | bond dissociation enthalpy (eV) |
| --- | --- | --- | --- |
| carbamoyl | NC(=O)CNC(=O)C(N)Oc1ccccc1 | [NH]CC(N)=O + NC([C]=O)Oc1ccccc1 | 4.272 |
| H | CNC(=O)C(N)Oc1ccccc1 | C[NH] + NC([C]=O)Oc1ccccc1 | 4.308 |
| methyl | CCNC(=O)C(N)Oc1ccccc1 | CC[NH] + NC([C]=O)Oc1ccccc1 | 4.309 |
| isopropenyl | C=C(C)CNC(=O)C(N)Oc1ccccc1 | C=C(C)C[NH] + NC([C]=O)Oc1ccccc1 | 4.343 |
| acetamido | CC(=O)NCNC(=O)C(N)Oc1ccccc1 | CC(=O)NC[NH] + NC([C]=O)Oc1ccccc1 | 4.396 |

| substituent | molecule | product | bond dissociation enthalpy (eV) |
| --- | --- | --- | --- |
| 4-(trifluoromethyl)phenyl | OCCC(Cl)c1ccc(C(F)(F)F)cc1 | OCC[CH]c1ccc(C(F)(F)F)cc1 + [Cl] | 3.177 |
| carbamoyl | NC(=O)C(Cl)CCO | NC(=O)[CH]CCO + [Cl] | 3.403 |
| dimethylphosphino | CP(C)C(Cl)CCO | CP(C)[CH]CCO + [Cl] | 3.441 |
| 2-oxopropyl | CC(=O)CC(Cl)CCO | CC(=O)C[CH]CCO + [Cl] | 3.598 |
| 2-hydroxyethyl | OCCC(Cl)CCO | OCC[CH]CCO + [Cl] | 3.614 |